Conformers (calculated, gas phase, atoms numbered as in the SMILES, hydrogens last, machine-learned potential, ±0.004 eV)

C[C@@H]1CNC[C@@H](C(F)F)C1

conformer  shape                                                   ΔE (eV)
1          C5-C6-C7-F8 -63°; C1 on C2 equatorial; C7 on C6 axial   0.000
2          C5-C6-C7-F8 -59°; C1 on C2 axial; C7 on C6 equatorial   0.059
3          C5-C6-C7-F8 63°; C1 on C2 equatorial; C7 on C6 axial    0.094
4          C5-C6-C7-F8 -166°; C1 on C2 equatorial; C7 on C6 axial  0.143
5          C5-C6-C7-F8 180°                                        0.306

C[C@@H]1CNC[C@H](C(F)F)C1

conformer  shape                                                       ΔE (eV)
1          C5-C6-C7-F8 60°; C1 on C2 equatorial; C7 on C6 equatorial   0.000
2          C5-C6-C7-F8 178°; C1 on C2 equatorial; C7 on C6 equatorial  0.026
3          C5-C6-C7-F8 -59°                                            0.245
4          C5-C6-C7-F8 57°                                             0.259

CO/C=C\NNc1cccc(C)c1

conformer  shape                                                                      ΔE (eV)
1          C1-O2-C3-C4 -163°; C3-C4-N5-N6 144°; C4-N5-N6-C7 -90°; N5-N6-C7-C8 22°     0.000
2          C1-O2-C3-C4 159°; C3-C4-N5-N6 -142°; C4-N5-N6-C7 -151°; N5-N6-C7-C8 -156°  0.044
3          C1-O2-C3-C4 157°; C3-C4-N5-N6 -143°; C4-N5-N6-C7 -151°; N5-N6-C7-C8 25°    0.046
4          C1-O2-C3-C4 -156°; C3-C4-N5-N6 142°; C4-N5-N6-C7 150°; N5-N6-C7-C8 -25°    0.046
5          C1-O2-C3-C4 161°; C3-C4-N5-N6 143°; C4-N5-N6-C7 150°; N5-N6-C7-C8 157°     0.060

O=C1N[C@@H](c2ccc(C(F)(F)F)cc2)[C@H]1[SiH3]

conformer  shape                                 ΔE (eV)
1          N3-C4-C5-C6 -163°; C7-C8-C9-F10 152°  0.000
2          N3-C4-C5-C6 -168°; C7-C8-C9-F10 85°   0.000

C[C@@H](/C=N/O)Oc1cc(OCc2nncn2C)ncn1

conformer  shape                                                                                          ΔE (eV)
1          C1-C2-C3-N4 -3°; C3-N4-O5-H26 -180°; C1-C2-O6-C7 158°; C2-O6-C7-C8 -179°; C8-C9-O10-C11 180°   0.000
2          C1-C2-C3-N4 -8°; C3-N4-O5-H26 -179°; C1-C2-O6-C7 83°; C2-O6-C7-C8 -178°; C8-C9-O10-C11 -175°   0.027
3          C1-C2-C3-N4 116°; C3-N4-O5-H26 -179°; C1-C2-O6-C7 166°; C2-O6-C7-C8 168°; C8-C9-O10-C11 -172°  0.052
4          C1-C2-C3-N4 -10°; C3-N4-O5-H26 -180°; C1-C2-O6-C7 82°; C2-O6-C7-C8 -178°; C8-C9-O10-C11 -173°  0.059
5          C1-C2-C3-N4 -7°; C3-N4-O5-H26 180°; C1-C2-O6-C7 157°; C2-O6-C7-C8 -178°; C8-C9-O10-C11 2°      0.061

C[C@@H](/C=N\O)Oc1cc(OCc2nncn2C)ncn1

conformer  shape                                                                                         ΔE (eV)
1          C1-C2-C3-N4 -80°; C3-N4-O5-H26 -178°; C1-C2-O6-C7 82°; C2-O6-C7-C8 -179°; C8-C9-O10-C11 179°  0.000
2          C1-C2-C3-N4 -80°; C3-N4-O5-H26 -178°; C1-C2-O6-C7 82°; C2-O6-C7-C8 -180°; C8-C9-O10-C11 178°  0.000
3          C1-C2-C3-N4 68°; C3-N4-O5-H26 -179°; C1-C2-O6-C7 173°; C2-O6-C7-C8 178°; C8-C9-O10-C11 179°   0.099
4          C1-C2-C3-N4 -77°; C3-N4-O5-H26 -177°; C1-C2-O6-C7 -64°; C2-O6-C7-C8 175°; C8-C9-O10-C11 179°  0.107